Reaction thermochemistry, computed (isolated molecules, 298.15 K, machine-learned potential, ±3 kJ/mol)

| reaction | type | reaction enthalpy (kJ/mol) | Gibbs energy of reaction (kJ/mol) |
| --- | --- | --- | --- |
| CC(C)(C)C(CC(F)F)=NO + [H][H] (hydrogen) ⇌ CC(C)(C)C(CC(F)F)NO | hydrogenation of the C=N bond | -44 | -9 |
| CC(C)(C)C(CC(F)F)=NO + ClCl (chlorine) ⇌ CC(C)(CCl)C(CC(F)F)=NO + Cl (hydrogen chloride) | chlorination of a saturated carbon | -118 | -114 |
| CC(C)(C)C(CC(F)F)=NO + C (methane) ⇌ CC (ethane) + CC(C)C(CC(F)F)=NO | exchange of groups with methane | 17 | 10 |
| CC(C)(C)C(CC(F)F)=NO + ClCl (chlorine) ⇌ CC(C)(C)C(CC(F)(F)Cl)=NO + Cl (hydrogen chloride) | chlorination of a saturated carbon | -111 | -106 |
| CC(C)(C)C(CC(F)F)=NO + C (methane) ⇌ CC(=NO)C(C)(C)C + CC(F)F | exchange of groups with methane | 3 | -9 |
| NCC=C(O)CCC(=O)O + O (water) ⇌ NCCC(O)(O)CCC(=O)O | addition of water to the C=C bond | -69 | -15 |
| NCC=C(O)CCC(=O)O + Br (hydrogen bromide) ⇌ NCC(Br)C(O)CCC(=O)O | addition of hydrogen bromide to the C=C bond | -40 | 8 |
| NCC=C(O)CCC(=O)O + Cl (hydrogen chloride) ⇌ NCC(Cl)C(O)CCC(=O)O | addition of hydrogen chloride to the C=C bond | -33 | 16 |
| NCC=C(O)CCC(=O)O + BrBr (bromine) ⇌ NCC(Br)C(O)(Br)CCC(=O)O | addition of bromine to the C=C bond | -96 | -46 |
| NCC=C(O)CCC(=O)O + C (methane) ⇌ CC(O)=CCN + CCC(=O)O (propionic acid) | exchange of groups with methane | 11 | 1 |
| NCC=C(O)CCC(=O)O + CO (methanol) ⇌ COC(=O)CCC(O)=CCN + O (water) | esterification with methanol | -20 | -13 |
| NCC=C(O)CCC(=O)O + CN (methylamine) ⇌ CNC(=O)CCC(O)=CCN + O (water) | condensation of the acid with methylamine | -24 | -23 |
| NCC=C(O)CCC(=O)O + ClCl (chlorine) ⇌ NC(Cl)C=C(O)CCC(=O)O + Cl (hydrogen chloride) | chlorination of a saturated carbon | -141 | -138 |